Proton affinities of CS(=O)C1=NOCC1, computed (gas phase, 298.15 K, machine-learned potential, ±1.9 kJ/mol)

{"ion_formed": "CS(=[OH+])C1=NOCC1", "atom": "O", "proton_affinity_kj_per_mol": 870}
{"ion_formed": "CS(=O)C1=[NH+]OCC1", "atom": "N", "proton_affinity_kj_per_mol": 858}